Bonds broken and formed, computed (isolated molecules, 298.15 K, bond dissociation enthalpies in kJ/mol, machine-learned potential, ±2 kJ/mol):

O=C1CCC(C2CC2)CC1[N+](=O)[O-] + hydrogen bromide, Br → O=C1CCC(C2CC2)CC1Br + O=[NH+][O-]; broken C-N in O=C1CCC(C2CC2)CC1[N+](=O)[O-] 210.3, Br-H in hydrogen bromide, Br 364.7; formed C-Br in O=C1CCC(C2CC2)CC1Br 258.5, N-H in O=[NH+][O-] 294.5; ΔH 575.0 - 553.0 = 22.0 kJ/mol